# Bond dissociation enthalpies, calculated (isolated molecules, 298.15 K, ±0.02 eV)

## Nc1cccnc1C(F)F

{"bond": "C-H", "radicals_formed": "Nc1c[c]cnc1C(F)F + [H]", "bond_dissociation_enthalpy_ev": 4.905}
{"bond": "C-H", "radicals_formed": "Nc1[c]ccnc1C(F)F + [H]", "bond_dissociation_enthalpy_ev": 4.901}
{"bond": "C-H", "radicals_formed": "Nc1cc[c]nc1C(F)F + [H]", "bond_dissociation_enthalpy_ev": 4.734}
{"bond": "C-F", "radicals_formed": "Nc1cccnc1[CH]F + [F]", "bond_dissociation_enthalpy_ev": 4.713}
{"bond": "C-N", "radicals_formed": "[NH2] + FC(F)c1[c]cccn1", "bond_dissociation_enthalpy_ev": 4.625}
{"bond": "C-C", "radicals_formed": "Nc1[c]nccc1 + F[CH]F", "bond_dissociation_enthalpy_ev": 4.414}
{"bond": "C-H", "radicals_formed": "Nc1cccnc1[C](F)F + [H]", "bond_dissociation_enthalpy_ev": 4.208}
{"bond": "N-H", "radicals_formed": "[NH]c1cccnc1C(F)F + [H]", "bond_dissociation_enthalpy_ev": 4.070}

## Nc1cccnc1C=O

{"bond": "C-H", "radicals_formed": "Nc1[c]ccnc1C=O + [H]", "bond_dissociation_enthalpy_ev": 4.898}
{"bond": "C-H", "radicals_formed": "Nc1c[c]cnc1C=O + [H]", "bond_dissociation_enthalpy_ev": 4.891}
{"bond": "C-N", "radicals_formed": "[NH2] + O=Cc1[c]cccn1", "bond_dissociation_enthalpy_ev": 4.813}
{"bond": "C-H", "radicals_formed": "Nc1cc[c]nc1C=O + [H]", "bond_dissociation_enthalpy_ev": 4.704}
{"bond": "C-C", "radicals_formed": "Nc1[c]nccc1 + [CH]=O", "bond_dissociation_enthalpy_ev": 4.243}
{"bond": "N-H", "radicals_formed": "[NH]c1cccnc1C=O + [H]", "bond_dissociation_enthalpy_ev": 4.185}
{"bond": "C-H", "radicals_formed": "Nc1cccnc1[C]=O + [H]", "bond_dissociation_enthalpy_ev": 4.090}

## Nc1cccnc1OP(=O)(O)O

{"bond": "O-P", "radicals_formed": "Nc1cccnc1O[P](=O)O + [OH]", "bond_dissociation_enthalpy_ev": 5.333}
{"bond": "C-H", "radicals_formed": "Nc1c[c]cnc1OP(=O)(O)O + [H]", "bond_dissociation_enthalpy_ev": 4.976}
{"bond": "C-H", "radicals_formed": "Nc1[c]ccnc1OP(=O)(O)O + [H]", "bond_dissociation_enthalpy_ev": 4.930}
{"bond": "C-H", "radicals_formed": "Nc1cc[c]nc1OP(=O)(O)O + [H]", "bond_dissociation_enthalpy_ev": 4.832}
{"bond": "C-O", "radicals_formed": "Nc1[c]nccc1 + [O]P(=O)(O)O", "bond_dissociation_enthalpy_ev": 4.815}
{"bond": "C-N", "radicals_formed": "[NH2] + O=P(O)(O)Oc1[c]cccn1", "bond_dissociation_enthalpy_ev": 4.732}
{"bond": "O-H", "radicals_formed": "Nc1cccnc1OP([O])(=O)O + [H]", "bond_dissociation_enthalpy_ev": 4.282}
{"bond": "N-H", "radicals_formed": "[NH]c1cccnc1OP(=O)(O)O + [H]", "bond_dissociation_enthalpy_ev": 4.019}
{"bond": "O-P", "radicals_formed": "Nc1cccnc1[O] + O=[P](O)O", "bond_dissociation_enthalpy_ev": 3.919}

## Nc1cccnc1O[N+](=O)[O-]

{"bond": "C-H", "radicals_formed": "Nc1c[c]cnc1O[N+](=O)[O-] + [H]", "bond_dissociation_enthalpy_ev": 4.933}
{"bond": "C-H", "radicals_formed": "Nc1[c]ccnc1O[N+](=O)[O-] + [H]", "bond_dissociation_enthalpy_ev": 4.916}
{"bond": "C-H", "radicals_formed": "Nc1cc[c]nc1O[N+](=O)[O-] + [H]", "bond_dissociation_enthalpy_ev": 4.753}
{"bond": "C-N", "radicals_formed": "[NH2] + O=[N+]([O-])Oc1[c]cccn1", "bond_dissociation_enthalpy_ev": 4.676}
{"bond": "N-H", "radicals_formed": "[NH]c1cccnc1O[N+](=O)[O-] + [H]", "bond_dissociation_enthalpy_ev": 4.052}
{"bond": "C-O", "radicals_formed": "Nc1[c]nccc1 + [O][N+](=O)[O-]", "bond_dissociation_enthalpy_ev": 4.008}
{"bond": "N-O", "radicals_formed": "Nc1cccnc1[O] + O=[N+][O-]", "bond_dissociation_enthalpy_ev": 0.460}

## Nc1ncccc1-c1ccco1

{"bond": "C-C", "radicals_formed": "Nc1[c]cccn1 + [c]1ccco1", "bond_dissociation_enthalpy_ev": 5.543}
{"bond": "C-H", "radicals_formed": "Nc1ncccc1-c1c[c]co1 + [H]", "bond_dissociation_enthalpy_ev": 5.202}
{"bond": "C-H", "radicals_formed": "Nc1ncccc1-c1cc[c]o1 + [H]", "bond_dissociation_enthalpy_ev": 5.200}
{"bond": "C-H", "radicals_formed": "Nc1ncccc1-c1[c]cco1 + [H]", "bond_dissociation_enthalpy_ev": 5.147}
{"bond": "C-H", "radicals_formed": "Nc1nc[c]cc1-c1ccco1 + [H]", "bond_dissociation_enthalpy_ev": 4.964}
{"bond": "C-H", "radicals_formed": "Nc1ncc[c]c1-c1ccco1 + [H]", "bond_dissociation_enthalpy_ev": 4.910}
{"bond": "C-H", "radicals_formed": "Nc1n[c]ccc1-c1ccco1 + [H]", "bond_dissociation_enthalpy_ev": 4.675}
{"bond": "C-N", "radicals_formed": "[NH2] + [c]1ncccc1-c1ccco1", "bond_dissociation_enthalpy_ev": 4.531}
{"bond": "N-H", "radicals_formed": "[NH]c1ncccc1-c1ccco1 + [H]", "bond_dissociation_enthalpy_ev": 4.011}

## Nc1ncccc1F

{"bond": "C-F", "radicals_formed": "Nc1[c]cccn1 + [F]", "bond_dissociation_enthalpy_ev": 5.435}
{"bond": "C-H", "radicals_formed": "Nc1ncc[c]c1F + [H]", "bond_dissociation_enthalpy_ev": 4.976}
{"bond": "C-H", "radicals_formed": "Nc1nc[c]cc1F + [H]", "bond_dissociation_enthalpy_ev": 4.963}
{"bond": "C-H", "radicals_formed": "Nc1n[c]ccc1F + [H]", "bond_dissociation_enthalpy_ev": 4.714}
{"bond": "C-N", "radicals_formed": "[NH2] + Fc1[c]nccc1", "bond_dissociation_enthalpy_ev": 4.595}
{"bond": "N-H", "radicals_formed": "[NH]c1ncccc1F + [H]", "bond_dissociation_enthalpy_ev": 4.189}

## Nc1ncccc1O

{"bond": "C-H", "radicals_formed": "Nc1nc[c]cc1O + [H]", "bond_dissociation_enthalpy_ev": 4.952}
{"bond": "C-H", "radicals_formed": "Nc1ncc[c]c1O + [H]", "bond_dissociation_enthalpy_ev": 4.893}
{"bond": "C-O", "radicals_formed": "Nc1[c]cccn1 + [OH]", "bond_dissociation_enthalpy_ev": 4.814}
{"bond": "C-H", "radicals_formed": "Nc1n[c]ccc1O + [H]", "bond_dissociation_enthalpy_ev": 4.713}
{"bond": "C-N", "radicals_formed": "[NH2] + Oc1[c]nccc1", "bond_dissociation_enthalpy_ev": 4.499}
{"bond": "N-H", "radicals_formed": "[NH]c1ncccc1O + [H]", "bond_dissociation_enthalpy_ev": 3.762}
{"bond": "O-H", "radicals_formed": "Nc1ncccc1[O] + [H]", "bond_dissociation_enthalpy_ev": 3.375}

## Nc1ncccc1S

{"bond": "C-H", "radicals_formed": "Nc1nc[c]cc1S + [H]", "bond_dissociation_enthalpy_ev": 4.961}
{"bond": "C-H", "radicals_formed": "Nc1ncc[c]c1S + [H]", "bond_dissociation_enthalpy_ev": 4.897}
{"bond": "C-H", "radicals_formed": "Nc1n[c]ccc1S + [H]", "bond_dissociation_enthalpy_ev": 4.670}
{"bond": "C-N", "radicals_formed": "[NH2] + Sc1[c]nccc1", "bond_dissociation_enthalpy_ev": 4.628}
{"bond": "N-H", "radicals_formed": "[NH]c1ncccc1S + [H]", "bond_dissociation_enthalpy_ev": 3.988}
{"bond": "C-S", "radicals_formed": "Nc1[c]cccn1 + [SH]", "bond_dissociation_enthalpy_ev": 3.882}
{"bond": "S-H", "radicals_formed": "Nc1ncccc1[S] + [H]", "bond_dissociation_enthalpy_ev": 3.294}